Computed electron affinities of radicals (gas phase, 298.15 K, ±2 kJ/mol)

radical	anion	electron affinity (kJ/mol)
[NH]C(=O)Nc1ccc(Cl)cc1	[NH-]C(=O)Nc1ccc(Cl)cc1	302.5
NC(=O)[N]c1ccc(Cl)cc1	NC(=O)[N-]c1ccc(Cl)cc1	264.9